## Bond dissociation enthalpies of O=[N+]([O-])N1CCC(O)C1, computed (isolated molecules, 298.15 K, ±2 kJ/mol)

| bond | radicals formed | bond dissociation enthalpy (kJ/mol) |
| --- | --- | --- |
| N-N | O=[N+][O-] + OC1CC[N]C1 | 197 |
| C-H | O=[N+]([O-])N1[CH]C(O)CC1 + [H] (hydrogen atom) | 385 |
| C-H | O=[N+]([O-])N1[CH]CC(O)C1 + [H] (hydrogen atom) | 390 |
| C-O | O=[N+]([O-])N1C[CH]CC1 + [OH] (hydroxyl radical) | 395 |
| C-H | O=[N+]([O-])N1CC[C](O)C1 + [H] (hydrogen atom) | 401 |
| C-H | O=[N+]([O-])N1C[CH]C(O)C1 + [H] (hydrogen atom) | 418 |
| O-H | [O]C1CCN([N+](=O)[O-])C1 + [H] (hydrogen atom) | 446 |